A relaxed molecule, calculated positions (Å). Atoms in no particular order

{"atoms": ["H", "C", "H", "H", "H", "C", "O", "H", "H", "C", "C", "S", "O", "O", "C", "H", "H"],
 "positions": [[1.33, -3.28, 1.14], [-0.38, 0.06, -0.1], [0.36, 0.66, -0.6], [-1.98, 3.52, -0.54], [2.47, -3.33, -0.22], [-1.58, 0.45, 0.34], [-0.05, -1.27, 0.08], [0.73, -3.64, -0.47], [-0.85, 2.35, -1.25], [1.25, -1.6, -0.15], [-1.31, 2.7, -0.32], [-0.06, 3.38, 0.79], [-2.12, 1.69, 0.24], [2.08, -0.81, -0.49], [1.47, -3.06, 0.08], [-2.24, -0.24, 0.84], [0.86, 2.42, 0.64]]}

Bonds of each atom but hydrogen, with their lengths:
C2: H3 1.08, C6 1.34, O7 1.38
C6: C2 1.34, O13 1.36, H16 1.08
O7: C2 1.38, C10 1.36
C10: O7 1.36, O14 1.20, C15 1.49
C11: H4 1.08, H9 1.09, S12 1.80, O13 1.41
S12: C11 1.80, H17 1.34
O13: C6 1.36, C11 1.41
O14: C10 1.20
C15: H1 1.09, H5 1.08, H8 1.09, C10 1.49

Double bonds: C2=C6, C10=O14

SMILES: CC(=O)O/C=C/OCS

Atoms in the order of the SMILES: C15, C10, O14, O7, C2, C6, O13, C11, S12